Proton affinities (calculated, isolated molecules, 298.15 K, from a machine-learned potential, ±0.6 kcal/mol):

**C1CC2CNCOC2O1**

ion formed	atom	proton affinity (kcal/mol)
C1CC2C[NH2+]COC2O1	N	218.9
C1NCC2CC[OH+]C2O1	O	199.3

**CN(C)C(=O)CCC(=O)c1ccc(C#N)cc1**

ion formed	atom	proton affinity (kcal/mol)
CN(C)C(=[OH+])CCC(=O)c1ccc(C#N)cc1	O	225.1
CN(C)C(=O)CCC(=O)c1ccc(C#[NH+])cc1	N	198.4